**Proton affinities, calculated (isolated molecules, 298.15 K, from a machine-learned potential, ±2 kJ/mol)**

C#CCC=CCC(N)=O

{"ion_formed": "C#CCC=CCC(N)=[OH+]", "atom": "O", "proton_affinity_kj_per_mol": 906}

NNc1cccc2ccccc12

{"ion_formed": "N[NH2+]c1cccc2ccccc12", "atom": "N", "proton_affinity_kj_per_mol": 901}
{"ion_formed": "[NH3+]Nc1cccc2ccccc12", "atom": "N", "proton_affinity_kj_per_mol": 888}

C=CC1CCN(SC)C1

{"ion_formed": "C=CC1CC[NH+](SC)C1", "atom": "N", "proton_affinity_kj_per_mol": 940}
{"ion_formed": "C=CC1CCN([SH+]C)C1", "atom": "S", "proton_affinity_kj_per_mol": 871}

COP(OC)OCC(F)F

{"ion_formed": "CO[PH+](OC)OCC(F)F", "atom": "P", "proton_affinity_kj_per_mol": 920}
{"ion_formed": "COP(OCC(F)F)[OH+]C", "atom": "O", "proton_affinity_kj_per_mol": 836}
{"ion_formed": "COP(OC)[OH+]CC(F)F", "atom": "O", "proton_affinity_kj_per_mol": 811}